Enthalpies of isomers, calculated (gas phase, 298.15 K)

C8H16N2 (±0.2 kcal/mol)

isomer: enthalpy above the lowest of these (kcal/mol)
C1C[C@@H]2CNCNC[C@@H]2C1: 0.0
C1C[C@@H]2CNCNC[C@H]2C1: 1.5

C2H10SSi2 (±0.2 kcal/mol)

CS[SiH2]C[SiH3]: 0.0
CSC[SiH2][SiH3]: 26.5

C21H18N2O (±0.3 kcal/mol)

O[C@@H](c1ccc2ccccc2c1)[C@H](c1cccnc1)c1cc[nH]c1: 0.0
O[C@@H](c1ccc2ccccc2c1)[C@@H](c1cccnc1)c1cc[nH]c1: 0.7

C8H14OS (±0.2 kcal/mol)

C=C[C@@H](CC)OC/C=C\S: 0.0
C=C[C@@H](CC)OC/C=C/S: 0.1

C9H13NO (±0.5 kcal/mol)

CC(C)c1cccnc1CO: 0.0
Cc1cccc(OCCN)c1: 6.9
N#C[C@@H]1CC[C@H]2CCOC[C@H]21: 8.0
C=CCC(=C)/C=C/NC(C)=O: 22.5
C=C(C)/C(=C/C(N)=O)C1CC1: 28.4
CC(=O)NCC=C=CC1CC1: 47.0

C14H13NO3 (±0.3 kcal/mol)

C=C[C@@H](O/C=C/C(=O)OC)c1ccc(C#N)cc1: 0.0
C=C[C@@H](O/C=C\C(=O)OC)c1ccc(C#N)cc1: 2.7

C8H11BrO (±0.2 kcal/mol)

O=C(/C=C/C1CCC1)CBr: 0.0
O=C(/C=C\C1CCC1)CBr: 1.9

C2H9OPSSi (±0.16 kcal/mol)

C[S@@](=O)C[P@H][SiH3]: 0.0
C[S@@](=O)C[P@@H][SiH3]: 1.0